Vibrations (computed, gas phase, harmonic):

CCOC(F)(F)Sc1nc([N+](=O)[O-])c([N+](=O)[O-])nc1S(N)(=O)=O, C7H7F2N5O7S2:

Frequencies (harmonic, cm-1): 22, 27, 31, 40, 50, 65, 80, 90, 95, 112, 117, 158, 167, 171, 219, 230, 239, 240, 259, 288, 306, 313, 331, 370, 389, 404, 436, 455, 464, 492, 493, 521, 542, 552, 558, 588, 625, 649, 665, 696, 752, 771, 777, 797, 812, 826, 867, 880, 912, 990, 1037, 1079, 1084, 1123, 1135, 1138, 1202, 1213, 1218, 1230, 1239, 1333, 1340, 1364, 1404, 1413, 1416, 1434, 1436, 1499, 1508, 1523, 1565, 1584, 1596, 1623, 1629, 3054, 3097, 3134, 3138, 3162, 3544, 3662
Zero-point energy: 4.965 eV
Entropy at 298.15 K (vibrations below 60 cm^-1 counted as 60): 663.1 J/(mol K)
Rotational constants (GHz): 0.262, 0.206, 0.127

CCOC(F)(F)c1cnc(OC(F)(F)F)[nH]1, C7H7F5N2O2:

Frequencies (harmonic, cm-1): 13, 17, 45, 65, 78, 86, 134, 142, 186, 252, 265, 287, 352, 361, 409, 415, 449, 458, 477, 557, 558, 602, 626, 678, 710, 722, 800, 805, 826, 868, 894, 923, 993, 1045, 1051, 1069, 1104, 1159, 1185, 1191, 1225, 1245, 1268, 1284, 1295, 1316, 1348, 1410, 1434, 1457, 1495, 1512, 1530, 1537, 1585, 1652, 3055, 3069, 3118, 3137, 3146, 3286, 3667
Zero-point energy: 4.211 eV
Entropy at 298.15 K (vibrations below 60 cm^-1 counted as 60): 521.0 J/(mol K)
Rotational constants (GHz): 1.653, 0.203, 0.193